**Enthalpies of homolysis (computed, gas phase, 298.15 K, from a machine-learned potential, ±0.5 kcal/mol)**

C=CCN=CCCc1ccccc1:

bond: radicals formed; enthalpy of homolysis (kcal/mol)
C-N: allyl radical ([CH2]C=C) + [N]=CCCc1ccccc1; 60.9
C-C: [CH2]C=NCC=C + benzyl radical ([CH2]c1ccccc1); 67.4
C-H: C=C[CH]N=CCCc1ccccc1 + hydrogen atom ([H]); 77.8
C-H: C=CCN=CC[CH]c1ccccc1 + hydrogen atom ([H]); 88.5
C-H: C=CCN=C[CH]Cc1ccccc1 + hydrogen atom ([H]); 88.9
C-C: vinyl radical ([CH]=C) + [CH2]N=CCCc1ccccc1; 89.5
C-C: [CH]=NCC=C + [CH2]Cc1ccccc1; 91.5
C-H: C=CCN=[C]CCc1ccccc1 + hydrogen atom ([H]); 96.7
C-C: [CH2]CC=NCC=C + phenyl radical ([c]1ccccc1); 103.5
C-H: C=[C]CN=CCCc1ccccc1 + hydrogen atom ([H]); 108.7
C-H: [CH]=CCN=CCCc1ccccc1 + hydrogen atom ([H]); 112.5
C-H: C=CCN=CCCc1[c]cccc1 + hydrogen atom ([H]); 112.5
C-H: C=CCN=CCCc1c[c]ccc1 + hydrogen atom ([H]); 112.6
C-H: C=CCN=CCCc1cc[c]cc1 + hydrogen atom ([H]); 112.9

C=CCN=CCN:

C-N: allyl radical ([CH2]C=C) + [N]=CCN; 60.5
C-N: [CH2]C=NCC=C + amino radical ([NH2]); 75.1
C-H: C=CCN=C[CH]N + hydrogen atom ([H]); 75.9
C-H: C=C[CH]N=CCN + hydrogen atom ([H]); 77.4
C-C: [CH]=NCC=C + [CH2]N; 83.5
C-C: vinyl radical ([CH]=C) + [CH2]N=CCN; 89.0
C-H: C=CCN=[C]CN + hydrogen atom ([H]); 96.9
N-H: C=CCN=CC[NH] + hydrogen atom ([H]); 100.1
C-H: C=[C]CN=CCN + hydrogen atom ([H]); 108.8
C-H: [CH]=CCN=CCN + hydrogen atom ([H]); 111.6

C=CCN=CCN(C)C:

C-N: allyl radical ([CH2]C=C) + CN(C)CC=[N]; 59.9
C-N: [CH2]C=NCC=C + C[N]C; 68.5
C-H: C=C[CH]N=CCN(C)C + hydrogen atom ([H]); 77.4
C-N: C=CCN=CC[N]C + methyl radical ([CH3]); 79.1
C-H: C=CCN=C[CH]N(C)C + hydrogen atom ([H]); 79.9
C-C: [CH]=NCC=C + [CH2]N(C)C; 82.0
C-C: vinyl radical ([CH]=C) + [CH2]N=CCN(C)C; 88.7
C-H: [CH2]N(C)CC=NCC=C + hydrogen atom ([H]); 94.0
C-H: C=CCN=[C]CN(C)C + hydrogen atom ([H]); 97.7
C-H: C=[C]CN=CCN(C)C + hydrogen atom ([H]); 108.7
C-H: [CH]=CCN=CCN(C)C + hydrogen atom ([H]); 111.7

C=CCN=CCNC(C)=O:

C-N: allyl radical ([CH2]C=C) + CC(=O)NCC=[N]; 63.0
C-H: C=C[CH]N=CCNC(C)=O + hydrogen atom ([H]); 76.7
C-H: C=CCN=C[CH]NC(C)=O + hydrogen atom ([H]); 79.6
C-C: [CH]=NCC=C + [CH2]NC(C)=O; 85.8
C-N: [CH2]C=NCC=C + CC([NH])=O; 86.5
C-C: C=CCN=CCN[C]=O + methyl radical ([CH3]); 88.8
C-C: vinyl radical ([CH]=C) + [CH2]N=CCNC(C)=O; 89.2
C-N: C=CCN=CC[NH] + acetyl radical (C[C]=O); 98.0
C-H: [CH2]C(=O)NCC=NCC=C + hydrogen atom ([H]); 98.4
C-H: C=CCN=[C]CNC(C)=O + hydrogen atom ([H]); 99.0
C-H: C=[C]CN=CCNC(C)=O + hydrogen atom ([H]); 109.0
N-H: C=CCN=CC[N]C(C)=O + hydrogen atom ([H]); 109.3
C-H: [CH]=CCN=CCNC(C)=O + hydrogen atom ([H]); 111.9